Reaction enthalpies from bond strengths (calculated, isolated molecules, 298.15 K, bond dissociation enthalpies in kJ/mol, machine-learned potential, ±2 kJ/mol)

CC(=O)NC1COC(=O)C1 + hydrogen fluoride (F) -> CC(=O)NC1COC(=O)C1F + hydrogen ([H][H]): ΔH 101.2 kJ/mol
  broken: C-H in CC(=O)NC1COC(=O)C1 407.0, F-H in hydrogen fluoride (F) 570.3
  formed: C-F in CC(=O)NC1COC(=O)C1F 440.7, H-H in hydrogen ([H][H]) 435.4

CC(C)(C)COC(=O)C(O)CN + hydrogen ([H][H]) -> CC(C)(C)COC=O + ethanolamine (NCCO): ΔH 1.1 kJ/mol
  broken: C-C in CC(C)(C)COC(=O)C(O)CN 371.4, H-H in hydrogen ([H][H]) 435.4
  formed: C-H in CC(C)(C)COC=O 413.4, C-H in ethanolamine (NCCO) 392.3

CC([SiH3])OO + ammonia (N) -> CC(N)[SiH3] + hydrogen peroxide (OO): ΔH 21.2 kJ/mol
  broken: C-O in CC([SiH3])OO 270.8, N-H in ammonia (N) 448.6
  formed: C-N in CC(N)[SiH3] 334.4, O-H in hydrogen peroxide (OO) 363.8

Cc1ccc(C=CC=Cc2ccc(F)cc2)cc1 + chlorine (ClCl) -> hydrogen chloride (Cl) + Cc1ccc(C=CC=Cc2ccc(F)cc2)cc1Cl: ΔH -127.1 kJ/mol
  broken: H-C in Cc1ccc(C=CC=Cc2ccc(F)cc2)cc1 470.5, Cl-Cl in chlorine (ClCl) 242.0
  formed: H-Cl in hydrogen chloride (Cl) 431.1, C-Cl in Cc1ccc(C=CC=Cc2ccc(F)cc2)cc1Cl 408.5